Calculated conformers (gas phase, atoms numbered as in the SMILES, hydrogens last, machine-learned potential, ±0.4 kJ/mol)

N[C@@H]1N[C@H]1S

conformer	shape	ΔE (kJ/mol)
1	H6-N1-C2-N3 153°; N3-C4-S5-H11 163°	0.00
2	H6-N1-C2-N3 -92°; N3-C4-S5-H11 22°	0.26
3	H6-N1-C2-N3 -76°; N3-C4-S5-H11 158°	5.50
4	H6-N1-C2-N3 46°; N3-C4-S5-H11 27°	6.26

NC[C@@H]1N[C@@H]1C(F)(F)F

conformer	shape	ΔE (kJ/mol)
1	H10-N1-C2-C3 69°; N1-C2-C3-N4 -79°; N4-C5-C6-F7 93°	0.00
2	H10-N1-C2-C3 -71°; N1-C2-C3-N4 155°; N4-C5-C6-F7 -29°	0.37
3	H10-N1-C2-C3 59°; N1-C2-C3-N4 155°; N4-C5-C6-F7 95°	2.85
4	H10-N1-C2-C3 60°; N1-C2-C3-N4 160°; N4-C5-C6-F7 -142°	6.15
5	H10-N1-C2-C3 -78°; N1-C2-C3-N4 -96°; N4-C5-C6-F7 -157°	7.33

NC[C@@H]1N[C@@H]1C=O

conformer	shape	ΔE (kJ/mol)
1	H8-N1-C2-C3 169°; N1-C2-C3-N4 159°; N4-C5-C6-O7 -11°	0.00
2	H8-N1-C2-C3 66°; N1-C2-C3-N4 150°; N4-C5-C6-O7 -8°	1.35
3	H8-N1-C2-C3 61°; N1-C2-C3-N4 -77°; N4-C5-C6-O7 -9°	2.39
4	H8-N1-C2-C3 -179°; N1-C2-C3-N4 -83°; N4-C5-C6-O7 -9°	2.98
5	H8-N1-C2-C3 175°; N1-C2-C3-N4 -72°; N4-C5-C6-O7 -11°	5.44

NC[C@@H]1N[C@H]1C=O

conformer	shape	ΔE (kJ/mol)
1	H8-N1-C2-C3 -177°; N1-C2-C3-N4 39°; N4-C5-C6-O7 13°	0.00
2	H8-N1-C2-C3 -177°; N1-C2-C3-N4 -79°; N4-C5-C6-O7 13°	3.15
3	H8-N1-C2-C3 -63°; N1-C2-C3-N4 -76°; N4-C5-C6-O7 15°	3.22
4	H8-N1-C2-C3 173°; N1-C2-C3-N4 157°; N4-C5-C6-O7 14°	5.93
5	H8-N1-C2-C3 62°; N1-C2-C3-N4 157°; N4-C5-C6-O7 15°	6.39